Computed enthalpies of isomers (isolated molecules, 298.15 K)

C14H17ClO2 (±1.1 kJ/mol)

isomer: relative enthalpy (kJ/mol)
CC(C)(C)CC(=O)/C=C(\O)c1ccc(Cl)cc1: 0.0
CC(C)(C)CC(=O)/C=C(/O)c1ccc(Cl)cc1: 59.4

C11H12ClNO2 (±3 kJ/mol)

COc1ccc([C@@](O)(C#N)CCCl)cc1: 0.0
COC[C@@](O)(C#N)Cc1ccc(Cl)cc1: 5.5
COCC[C@@](O)(C#N)c1ccc(Cl)cc1: 10.4

C10H16F3NO3 (±1.1 kJ/mol)

CCO[C@@H]1CCC[C@@H](OC(F)(F)F)[C@@H]1C(N)=O: 0.0
CCO[C@@H]1CCC[C@H](OC(F)(F)F)[C@H]1C(N)=O: 2.9
CCO[C@@H]1CCC[C@@H](OC(F)(F)F)[C@H]1C(N)=O: 6.2
CCO[C@@H]1CCC[C@H](OC(F)(F)F)[C@@H]1C(N)=O: 15.1